Conformers (calculated, gas phase, atoms numbered as in the SMILES, hydrogens last, ±0.4 kJ/mol)

C=CC[C@H](Cl)CCCOC:

conformer: shape | energy above the lowest (kJ/mol)
- 1: C1-C2-C3-C4 -115°; C2-C3-C4-Cl5 -64°; C3-C4-C6-C7 180°; C4-C6-C7-C8 53°; C6-C7-C8-O9 53° | 0.00
- 2: C1-C2-C3-C4 118°; C2-C3-C4-Cl5 66°; C3-C4-C6-C7 -172°; C4-C6-C7-C8 177°; C6-C7-C8-O9 -62° | 1.66
- 3: C1-C2-C3-C4 -119°; C2-C3-C4-Cl5 -63°; C3-C4-C6-C7 -177°; C4-C6-C7-C8 173°; C6-C7-C8-O9 60° | 3.54
- 4: C1-C2-C3-C4 121°; C2-C3-C4-Cl5 68°; C3-C4-C6-C7 -61°; C4-C6-C7-C8 -174°; C6-C7-C8-O9 64° | 3.63
- 5: C1-C2-C3-C4 -117°; C2-C3-C4-Cl5 -67°; C3-C4-C6-C7 58°; C4-C6-C7-C8 179°; C6-C7-C8-O9 62° | 3.63

C=CC[C@H](Cl)CCOc1ccccc1:

- 1: C1-C2-C3-C4 122°; C2-C3-C4-Cl5 -65°; C3-C4-C6-C7 -174°; C4-C6-C7-O8 62°; C6-C7-O8-C9 180° | 0.00
- 2: C1-C2-C3-C4 -115°; C2-C3-C4-Cl5 67°; C3-C4-C6-C7 -169°; C4-C6-C7-O8 62°; C6-C7-O8-C9 180° | 2.03
- 3: C1-C2-C3-C4 -119°; C2-C3-C4-Cl5 -171°; C3-C4-C6-C7 -177°; C4-C6-C7-O8 172°; C6-C7-O8-C9 -180° | 2.93
- 4: C1-C2-C3-C4 122°; C2-C3-C4-Cl5 -64°; C3-C4-C6-C7 -177°; C4-C6-C7-O8 172°; C6-C7-O8-C9 -179° | 4.63
- 5: C1-C2-C3-C4 -115°; C2-C3-C4-Cl5 68°; C3-C4-C6-C7 -56°; C4-C6-C7-O8 -55°; C6-C7-O8-C9 179° | 4.92

C=CC[C@H](Cl)CCS:

- 1: C1-C2-C3-C4 -115°; C2-C3-C4-Cl5 -63°; C3-C4-C6-C7 179°; C4-C6-C7-S8 59°; C6-C7-S8-H19 -78° | 0.00
- 2: C1-C2-C3-C4 -117°; C2-C3-C4-Cl5 -64°; C3-C4-C6-C7 -177°; C4-C6-C7-S8 179°; C6-C7-S8-H19 -64° | 3.68
- 3: C1-C2-C3-C4 -118°; C2-C3-C4-Cl5 -171°; C3-C4-C6-C7 -176°; C4-C6-C7-S8 175°; C6-C7-S8-H19 65° | 3.93
- 4: C1-C2-C3-C4 11°; C2-C3-C4-Cl5 -166°; C3-C4-C6-C7 -178°; C4-C6-C7-S8 59°; C6-C7-S8-H19 -80° | 4.02
- 5: C1-C2-C3-C4 -121°; C2-C3-C4-Cl5 -178°; C3-C4-C6-C7 58°; C4-C6-C7-S8 178°; C6-C7-S8-H19 64° | 5.02

C=CC[C@H](Cl)CC[S@](C)=O:

- 1: C1-C2-C3-C4 122°; C2-C3-C4-Cl5 -64°; C3-C4-C6-C7 -178°; C4-C6-C7-S8 63°; C6-C7-S8-C9 170° | 0.00
- 2: C1-C2-C3-C4 125°; C2-C3-C4-Cl5 69°; C3-C4-C6-C7 -56°; C4-C6-C7-S8 -63°; C6-C7-S8-C9 -177° | 0.82
- 3: C1-C2-C3-C4 -115°; C2-C3-C4-Cl5 -62°; C3-C4-C6-C7 -177°; C4-C6-C7-S8 163°; C6-C7-S8-C9 65° | 1.76
- 4: C1-C2-C3-C4 -118°; C2-C3-C4-Cl5 -172°; C3-C4-C6-C7 -177°; C4-C6-C7-S8 162°; C6-C7-S8-C9 65° | 2.43
- 5: C1-C2-C3-C4 -118°; C2-C3-C4-Cl5 -64°; C3-C4-C6-C7 -178°; C4-C6-C7-S8 175°; C6-C7-S8-C9 172° | 3.25

C=CC[C@H](Cl)CC[S@@](C)=O:

- 1: C1-C2-C3-C4 -118°; C2-C3-C4-Cl5 -172°; C3-C4-C6-C7 -178°; C4-C6-C7-S8 173°; C6-C7-S8-C9 -175° | 0.00
- 2: C1-C2-C3-C4 10°; C2-C3-C4-Cl5 -168°; C3-C4-C6-C7 179°; C4-C6-C7-S8 67°; C6-C7-S8-C9 -98° | 2.69
- 3: C1-C2-C3-C4 -113°; C2-C3-C4-Cl5 67°; C3-C4-C6-C7 -174°; C4-C6-C7-S8 173°; C6-C7-S8-C9 -175° | 3.10
- 4: C1-C2-C3-C4 -123°; C2-C3-C4-Cl5 -179°; C3-C4-C6-C7 57°; C4-C6-C7-S8 176°; C6-C7-S8-C9 -173° | 3.82
- 5: C1-C2-C3-C4 -113°; C2-C3-C4-Cl5 68°; C3-C4-C6-C7 -169°; C4-C6-C7-S8 82°; C6-C7-S8-C9 -170° | 4.15